**Reaction enthalpies from bond strengths, calculated (isolated molecules, 298.15 K, bond dissociation enthalpies in kJ/mol, ±2 kJ/mol)**

NCOC(=O)C(O)F + water (O) -> OC(O)F + NCOC=O
Broken: C-C in NCOC(=O)C(O)F 375, O-H in water (O) 496
Formed: C-O in OC(O)F 443, C-H in NCOC=O 409
ΔH = 871 - 852 = 19 kJ/mol

O=C(NC(O)Cc1ccccc1)c1ccccc1 + methane (C) -> CC(Cc1ccccc1)NC(=O)c1ccccc1 + water (O)
Broken: C-O in O=C(NC(O)Cc1ccccc1)c1ccccc1 396, C-H in methane (C) 438
Formed: C-C in CC(Cc1ccccc1)NC(=O)c1ccccc1 350, O-H in water (O) 496
ΔH = 834 - 846 = -12 kJ/mol

CNC(=O)C[SiH3] + hydrogen bromide (Br) -> O=C(Br)C[SiH3] + methylamine (CN)
Broken: C-N in CNC(=O)C[SiH3] 401, Br-H in hydrogen bromide (Br) 365
Formed: C-Br in O=C(Br)C[SiH3] 290, N-H in methylamine (CN) 416
ΔH = 766 - 706 = 60 kJ/mol

CC(=O)NCC(=O)OCCO + ammonia (N) -> methylamine (CN) + O=CNCC(=O)OCCO
Broken: C-C in CC(=O)NCC(=O)OCCO 374, N-H in ammonia (N) 449
Formed: C-N in methylamine (CN) 352, C-H in O=CNCC(=O)OCCO 396
ΔH = 823 - 748 = 75 kJ/mol

CC(=O)CCCOC=O + chloromethane (CCl) -> COCCCC(C)=O + O=CCl
Broken: O-C in CC(=O)CCCOC=O 420, C-Cl in chloromethane (CCl) 350
Formed: O-C in COCCCC(C)=O 349, C-Cl in O=CCl 347
ΔH = 770 - 696 = 74 kJ/mol